**Computed electron affinities of radicals (isolated molecules, 298.15 K, machine-learned potential, ±1.9 kJ/mol)**

| radical | anion | electron affinity (kJ/mol) |
| --- | --- | --- |
| C=CCCN(C)C=CC([O])=O | C=CCCN(C)C=CC(=O)[O-] | 295.4 |
| C=CN(C)CB([O])O | C=CN(C)CB([O-])O | 266.9 |
| C=CN(C)[CH]C(C)=O | C=CN(C)[CH-]C(C)=O | 129.7 |
| [CH2]C(=O)CN(C)C=C | C=CN(C)CC([CH2-])=O | 198.9 |